Conformers (calculated, isolated molecules, atoms numbered as in the SMILES, hydrogens last, machine-learned potential, ±0.1 kcal/mol)

**C=CCN/C=C\c1ccc(F)cc1**

conformer,shape,energy above the lowest (kcal/mol)
1,C1-C2-C3-N4 0°; C2-C3-N4-C5 -74°; C3-N4-C5-C6 153°; C5-C6-C7-C8 36°,0.00
2,C1-C2-C3-N4 -120°; C2-C3-N4-C5 -169°; C3-N4-C5-C6 -153°; C5-C6-C7-C8 148°,0.47
3,C1-C2-C3-N4 121°; C2-C3-N4-C5 77°; C3-N4-C5-C6 -152°; C5-C6-C7-C8 147°,0.61
4,C1-C2-C3-N4 -125°; C2-C3-N4-C5 69°; C3-N4-C5-C6 155°; C5-C6-C7-C8 -148°,0.70
5,C1-C2-C3-N4 7°; C2-C3-N4-C5 -170°; C3-N4-C5-C6 -153°; C5-C6-C7-C8 -34°,0.81

**CC1(CN)OCCO1**

conformer,shape,energy above the lowest (kcal/mol)
1,C1-C2-C3-N4 176°; C2-C3-N4-H14 57°,0.00
2,C1-C2-C3-N4 60°; C2-C3-N4-H14 -67°,1.10
3,C1-C2-C3-N4 176°; C2-C3-N4-H14 172°,1.20
4,C1-C2-C3-N4 167°; C2-C3-N4-H14 -74°,1.90
5,C1-C2-C3-N4 51°; C2-C3-N4-H14 162°,3.36

**CO[C@H]1CCN(P(C)C)[C@H]1CC[C@H]1CCC[C@H]2CCCC[C@@H]2C1**

conformer,shape,energy above the lowest (kcal/mol)
1,C1-O2-C3-C4 171°; C5-N6-P7-C8 -47°; N6-C10-C11-C12 -59°; C10-C11-C12-C13 -90°; C11-C12-C13-C14 54°; C16 on C17 equatorial; C23 on C22 equatorial,0.00
2,C1-O2-C3-C4 70°; C5-N6-P7-C8 41°; N6-C10-C11-C12 -166°; C10-C11-C12-C13 171°; C11-C12-C13-C14 -75°; C16 on C17 equatorial; C23 on C22 equatorial,1.14
3,C1-O2-C3-C4 69°; C5-N6-P7-C8 155°; N6-C10-C11-C12 -175°; C10-C11-C12-C13 55°; C11-C12-C13-C14 56°; C16 on C17 equatorial; C23 on C22 equatorial,1.99
4,C1-O2-C3-C4 77°; C5-N6-P7-C8 35°; N6-C10-C11-C12 -64°; C10-C11-C12-C13 -56°; C11-C12-C13-C14 93°; C16 on C17 equatorial; C23 on C22 equatorial,2.57
5,C1-O2-C3-C4 71°; C5-N6-P7-C8 67°; N6-C10-C11-C12 -69°; C10-C11-C12-C13 -75°; C11-C12-C13-C14 164°; C16 on C17 equatorial; C23 on C22 equatorial,3.17

**CO[C@H]1CCN(P(C)C)[C@@H]1CC[C@H]1CCC[C@H]2CCCC[C@H]2C1**

conformer,shape,energy above the lowest (kcal/mol)
1,C1-O2-C3-C4 167°; C5-N6-P7-C8 -63°; N6-C10-C11-C12 -60°; C10-C11-C12-C13 164°; C11-C12-C13-C14 163°; C16 on C17 axial; C23 on C22 equatorial,0.00
2,C1-O2-C3-C4 170°; C5-N6-P7-C8 -59°; N6-C10-C11-C12 60°; C10-C11-C12-C13 172°; C11-C12-C13-C14 62°; C16 on C17 axial; C23 on C22 equatorial,0.71
3,C1-O2-C3-C4 167°; C5-N6-P7-C8 -61°; N6-C10-C11-C12 165°; C10-C11-C12-C13 -68°; C11-C12-C13-C14 170°,2.91
4,C1-O2-C3-C4 170°; C5-N6-P7-C8 -59°; N6-C10-C11-C12 61°; C10-C11-C12-C13 175°; C11-C12-C13-C14 163°,3.86
5,C1-O2-C3-C4 79°; C5-N6-P7-C8 -166°; N6-C10-C11-C12 60°; C10-C11-C12-C13 -180°; C11-C12-C13-C14 -61°; C16 on C17 equatorial; C23 on C22 axial,4.11

**CC(C)/C=C/C=N/C#N**

conformer,shape,energy above the lowest (kcal/mol)
1,C1-C2-C4-C5 120°; C4-C5-C6-N7 -180°,0.00
2,C1-C2-C4-C5 -121°; C4-C5-C6-N7 -180°,0.13
3,C1-C2-C4-C5 -119°; C4-C5-C6-N7 0°,2.56

**CC(C)/C=C/C=N\C#N**

conformer,shape,energy above the lowest (kcal/mol)
1,C1-C2-C4-C5 118°; C4-C5-C6-N7 180°,0.00
2,C1-C2-C4-C5 -121°; C4-C5-C6-N7 -179°,0.04
3,C1-C2-C4-C5 120°; C4-C5-C6-N7 -1°,2.99